## Reaction enthalpies from bond strengths, calculated (isolated molecules, 298.15 K, bond dissociation enthalpies in kJ/mol, ±2 kJ/mol)

CSC(O)C=CC=O + Cl (hydrogen chloride) -> O=CC=CCl + CSCO
Broken: C-C in CSC(O)C=CC=O 405.6, Cl-H in Cl (hydrogen chloride) 431.1
Formed: C-Cl in O=CC=CCl 397.8, C-H in CSCO 389.3
ΔH = 836.7 - 787.1 = 49.6 kJ/mol